## Bond dissociation enthalpies, calculated (gas phase, 298.15 K, from a machine-learned potential, ±3 kJ/mol)

### CN(C)CNC(=O)c1cccc(S(C)(=O)=O)c1

bond	radicals formed	bond dissociation enthalpy (kJ/mol)
C-S	CN(C)CNC(=O)c1cccc([S](=O)=O)c1 + methyl radical ([CH3])	301.7
C-N	C[N]C + [CH2]NC(=O)c1cccc(S(C)(=O)=O)c1	316.2
C-N	methyl radical ([CH3]) + C[N]CNC(=O)c1cccc(S(C)(=O)=O)c1	333.7
C-S	CN(C)CNC(=O)c1c[c]ccc1 + C[S](=O)=O	348.0
C-N	[CH2]N(C)C + CS(=O)(=O)c1cccc(C([NH])=O)c1	377.0
C-H	CN(C)[CH]NC(=O)c1cccc(S(C)(=O)=O)c1 + hydrogen atom ([H])	384.6
C-H	[CH2]N(C)CNC(=O)c1cccc(S(C)(=O)=O)c1 + hydrogen atom ([H])	392.2
C-N	CN(C)C[NH] + CS(=O)(=O)c1cccc([C]=O)c1	412.0
C-C	CN(C)CN[C]=O + CS(=O)(=O)c1c[c]ccc1	423.2
C-H	[CH2]S(=O)(=O)c1cccc(C(=O)NCN(C)C)c1 + hydrogen atom ([H])	436.0
N-H	CN(C)C[N]C(=O)c1cccc(S(C)(=O)=O)c1 + hydrogen atom ([H])	449.1
C-H	CN(C)CNC(=O)c1[c]ccc(S(C)(=O)=O)c1 + hydrogen atom ([H])	468.7
C-H	CN(C)CNC(=O)c1[c]c(S(C)(=O)=O)ccc1 + hydrogen atom ([H])	470.6
C-H	CN(C)CNC(=O)c1c[c]cc(S(C)(=O)=O)c1 + hydrogen atom ([H])	474.1
C-H	CN(C)CNC(=O)c1cc[c]c(S(C)(=O)=O)c1 + hydrogen atom ([H])	479.4

### CN(C)CNC(=O)c1cccc([N+](=O)[O-])c1

bond	radicals formed	bond dissociation enthalpy (kJ/mol)
C-N	CN(C)CNC(=O)c1c[c]ccc1 + O=[N+][O-]	306.8
C-N	C[N]C + [CH2]NC(=O)c1cccc([N+](=O)[O-])c1	316.9
C-N	methyl radical ([CH3]) + C[N]CNC(=O)c1cccc([N+](=O)[O-])c1	333.5
C-N	[CH2]N(C)C + [NH]C(=O)c1cccc([N+](=O)[O-])c1	377.0
C-H	CN(C)[CH]NC(=O)c1cccc([N+](=O)[O-])c1 + hydrogen atom ([H])	385.1
C-H	[CH2]N(C)CNC(=O)c1cccc([N+](=O)[O-])c1 + hydrogen atom ([H])	386.2
C-N	CN(C)C[NH] + O=[C]c1cccc([N+](=O)[O-])c1	411.8
C-C	CN(C)CN[C]=O + O=[N+]([O-])c1c[c]ccc1	422.5
N-H	CN(C)C[N]C(=O)c1cccc([N+](=O)[O-])c1 + hydrogen atom ([H])	447.9
C-H	CN(C)CNC(=O)c1[c]ccc([N+](=O)[O-])c1 + hydrogen atom ([H])	469.5
C-H	CN(C)CNC(=O)c1[c]c([N+](=O)[O-])ccc1 + hydrogen atom ([H])	474.2
C-H	CN(C)CNC(=O)c1c[c]cc([N+](=O)[O-])c1 + hydrogen atom ([H])	475.3
C-H	CN(C)CNC(=O)c1cc[c]c([N+](=O)[O-])c1 + hydrogen atom ([H])	484.5

### CN(C)c1cccc(C(=O)NCC#N)c1

bond	radicals formed	bond dissociation enthalpy (kJ/mol)
C-N	methyl radical ([CH3]) + C[N]c1cccc(C(=O)NCC#N)c1	296.9
C-H	CN(C)c1cccc(C(=O)N[CH]C#N)c1 + hydrogen atom ([H])	351.0
C-N	CN(C)c1cccc(C([NH])=O)c1 + [CH2]C#N	351.0
C-H	[CH2]N(C)c1cccc(C(=O)NCC#N)c1 + hydrogen atom ([H])	377.6
C-N	C[N]C + N#CCNC(=O)c1c[c]ccc1	401.8
C-N	CN(C)c1cccc([C]=O)c1 + N#CC[NH]	403.1
C-C	CN(C)c1c[c]ccc1 + N#CCN[C]=O	432.4
N-H	CN(C)c1cccc(C(=O)[N]CC#N)c1 + hydrogen atom ([H])	447.1
C-C	[CH2]NC(=O)c1cccc(N(C)C)c1 + [C]#N	459.7
C-H	CN(C)c1[c]c(C(=O)NCC#N)ccc1 + hydrogen atom ([H])	461.7
C-H	CN(C)c1[c]ccc(C(=O)NCC#N)c1 + hydrogen atom ([H])	466.8
C-H	CN(C)c1cc[c]c(C(=O)NCC#N)c1 + hydrogen atom ([H])	468.5
C-H	CN(C)c1c[c]cc(C(=O)NCC#N)c1 + hydrogen atom ([H])	470.9

### CN(C)c1cccc(C(=O)NCC2CC2)c1

bond	radicals formed	bond dissociation enthalpy (kJ/mol)
C-N	methyl radical ([CH3]) + C[N]c1cccc(C(=O)NCC2CC2)c1	295.1
C-H	[CH2]N(C)c1cccc(C(=O)NCC2CC2)c1 + hydrogen atom ([H])	376.8
C-H	CN(C)c1cccc(C(=O)N[CH]C2CC2)c1 + hydrogen atom ([H])	383.8
C-N	CN(C)c1cccc(C([NH])=O)c1 + [CH2]C1CC1	384.6
C-C	[CH2]NC(=O)c1cccc(N(C)C)c1 + [CH]1CC1	384.8
C-N	C[N]C + O=C(NCC1CC1)c1c[c]ccc1	398.9
C-N	CN(C)c1cccc([C]=O)c1 + [NH]CC1CC1	402.5
C-C	CN(C)c1c[c]ccc1 + O=[C]NCC1CC1	423.8
N-H	CN(C)c1cccc(C(=O)[N]CC2CC2)c1 + hydrogen atom ([H])	443.4
C-H	CN(C)c1cccc(C(=O)NC[C]2CC2)c1 + hydrogen atom ([H])	445.7
C-H	CN(C)c1cccc(C(=O)NCC2[CH]C2)c1 + hydrogen atom ([H])	455.2
C-H	CN(C)c1[c]c(C(=O)NCC2CC2)ccc1 + hydrogen atom ([H])	460.9
C-H	CN(C)c1[c]ccc(C(=O)NCC2CC2)c1 + hydrogen atom ([H])	466.2
C-H	CN(C)c1cc[c]c(C(=O)NCC2CC2)c1 + hydrogen atom ([H])	467.4
C-H	CN(C)c1c[c]cc(C(=O)NCC2CC2)c1 + hydrogen atom ([H])	469.8

### CN(C)c1cccc(C(=O)NCC=O)c1

bond	radicals formed	bond dissociation enthalpy (kJ/mol)
C-N	methyl radical ([CH3]) + C[N]c1cccc(C(=O)NCC=O)c1	295.8
C-C	[CH2]NC(=O)c1cccc(N(C)C)c1 + formyl radical ([CH]=O)	324.1
C-H	CN(C)c1cccc(C(=O)N[CH]C=O)c1 + hydrogen atom ([H])	331.1
C-N	CN(C)c1cccc(C([NH])=O)c1 + [CH2]C=O	369.6
C-H	[CH2]N(C)c1cccc(C(=O)NCC=O)c1 + hydrogen atom ([H])	377.0
C-H	CN(C)c1cccc(C(=O)NC[C]=O)c1 + hydrogen atom ([H])	383.4
C-N	C[N]C + O=CCNC(=O)c1c[c]ccc1	399.1
C-N	CN(C)c1cccc([C]=O)c1 + [NH]CC=O	407.4
C-C	CN(C)c1c[c]ccc1 + O=[C]NCC=O	429.5
N-H	CN(C)c1cccc(C(=O)[N]CC=O)c1 + hydrogen atom ([H])	454.1
C-H	CN(C)c1[c]c(C(=O)NCC=O)ccc1 + hydrogen atom ([H])	461.3
C-H	CN(C)c1[c]ccc(C(=O)NCC=O)c1 + hydrogen atom ([H])	466.3
C-H	CN(C)c1cc[c]c(C(=O)NCC=O)c1 + hydrogen atom ([H])	469.7
C-H	CN(C)c1c[c]cc(C(=O)NCC=O)c1 + hydrogen atom ([H])	470.5

### CN(C)c1cccc(C(=O)NCCN)c1

bond	radicals formed	bond dissociation enthalpy (kJ/mol)
C-N	methyl radical ([CH3]) + C[N]c1cccc(C(=O)NCCN)c1	294.6
C-C	[CH2]NC(=O)c1cccc(N(C)C)c1 + [CH2]N	319.8
C-N	[CH2]CNC(=O)c1cccc(N(C)C)c1 + amino radical ([NH2])	364.6
C-H	[CH2]N(C)c1cccc(C(=O)NCCN)c1 + hydrogen atom ([H])	376.3
C-H	CN(C)c1cccc(C(=O)N[CH]CN)c1 + hydrogen atom ([H])	379.7
C-H	CN(C)c1cccc(C(=O)NC[CH]N)c1 + hydrogen atom ([H])	383.0
C-N	C[N]C + NCCNC(=O)c1c[c]ccc1	393.9
C-N	CN(C)c1cccc(C([NH])=O)c1 + [CH2]CN	400.3
C-N	CN(C)c1cccc([C]=O)c1 + [NH]CCN	401.4
N-H	CN(C)c1cccc(C(=O)NCC[NH])c1 + hydrogen atom ([H])	414.1
C-C	CN(C)c1c[c]ccc1 + NCCN[C]=O	420.5
N-H	CN(C)c1cccc(C(=O)[N]CCN)c1 + hydrogen atom ([H])	441.7
C-H	CN(C)c1[c]c(C(=O)NCCN)ccc1 + hydrogen atom ([H])	457.8
C-H	CN(C)c1c[c]cc(C(=O)NCCN)c1 + hydrogen atom ([H])	465.9
C-H	CN(C)c1[c]ccc(C(=O)NCCN)c1 + hydrogen atom ([H])	466.2
C-H	CN(C)c1cc[c]c(C(=O)NCCN)c1 + hydrogen atom ([H])	467.6

### CN(C)c1cccc(C(=O)NCCO)c1

bond	radicals formed	bond dissociation enthalpy (kJ/mol)
C-N	methyl radical ([CH3]) + C[N]c1cccc(C(=O)NCCO)c1	295.3
C-C	[CH2]NC(=O)c1cccc(N(C)C)c1 + [CH2]O	342.6
C-H	[CH2]N(C)c1cccc(C(=O)NCCO)c1 + hydrogen atom ([H])	377.1
C-H	CN(C)c1cccc(C(=O)NC[CH]O)c1 + hydrogen atom ([H])	387.6
C-H	CN(C)c1cccc(C(=O)N[CH]CO)c1 + hydrogen atom ([H])	389.3
C-N	C[N]C + O=C(NCCO)c1c[c]ccc1	400.3
C-N	CN(C)c1cccc([C]=O)c1 + [NH]CCO	404.0
C-N	CN(C)c1cccc(C([NH])=O)c1 + [CH2]CO	404.9
C-O	[CH2]CNC(=O)c1cccc(N(C)C)c1 + hydroxyl radical ([OH])	405.3
C-C	CN(C)c1c[c]ccc1 + O=[C]NCCO	429.1
N-H	CN(C)c1cccc(C(=O)[N]CCO)c1 + hydrogen atom ([H])	442.2
O-H	CN(C)c1cccc(C(=O)NCC[O])c1 + hydrogen atom ([H])	442.7
C-H	CN(C)c1[c]c(C(=O)NCCO)ccc1 + hydrogen atom ([H])	460.9
C-H	CN(C)c1[c]ccc(C(=O)NCCO)c1 + hydrogen atom ([H])	466.8
C-H	CN(C)c1cc[c]c(C(=O)NCCO)c1 + hydrogen atom ([H])	467.1
C-H	CN(C)c1c[c]cc(C(=O)NCCO)c1 + hydrogen atom ([H])	469.7

### CN(C)c1cccc(C(=O)NCCl)c1

bond	radicals formed	bond dissociation enthalpy (kJ/mol)
C-N	methyl radical ([CH3]) + C[N]c1cccc(C(=O)NCCl)c1	296.6
C-Cl	[CH2]NC(=O)c1cccc(N(C)C)c1 + chlorine atom ([Cl])	325.1
C-H	[CH2]N(C)c1cccc(C(=O)NCCl)c1 + hydrogen atom ([H])	377.9
C-N	CN(C)c1cccc(C([NH])=O)c1 + [CH2]Cl	390.1
C-H	CN(C)c1cccc(C(=O)N[CH]Cl)c1 + hydrogen atom ([H])	394.3
C-N	CN(C)c1cccc([C]=O)c1 + [NH]CCl	400.3
C-N	C[N]C + O=C(NCCl)c1c[c]ccc1	401.1
C-C	CN(C)c1c[c]ccc1 + O=[C]NCCl	430.6
N-H	CN(C)c1cccc(C(=O)[N]CCl)c1 + hydrogen atom ([H])	454.3
C-H	CN(C)c1[c]c(C(=O)NCCl)ccc1 + hydrogen atom ([H])	460.8
C-H	CN(C)c1[c]ccc(C(=O)NCCl)c1 + hydrogen atom ([H])	466.6
C-H	CN(C)c1cc[c]c(C(=O)NCCl)c1 + hydrogen atom ([H])	467.5
C-H	CN(C)c1c[c]cc(C(=O)NCCl)c1 + hydrogen atom ([H])	470.9